A relaxed molecule: computed positions (Å); atoms in the order of the SMILES, hydrogens last

C[Si](C)(C)[C@H]([SiH3])c1ccccc1:

atom x y z
C1 -1.594 1.806 -0.798
Si2 -0.042 0.916 -1.333
C3 1.455 1.840 -0.711
C4 0.003 0.807 -3.198
C5 0.022 -0.841 -0.630
Si6 -1.437 -1.925 -1.081
C7 0.289 -0.845 0.854
C8 1.547 -1.200 1.347
C9 1.817 -1.184 2.710
C10 0.829 -0.811 3.615
C11 -0.429 -0.460 3.141
C12 -0.697 -0.478 1.776
H13 -1.623 2.801 -1.247
H14 -1.633 1.931 0.285
H15 -2.494 1.275 -1.111
H16 1.429 1.935 0.375
H17 1.498 2.843 -1.137
H18 2.380 1.323 -0.976
H19 -0.901 0.346 -3.598
H20 0.090 1.802 -3.636
H21 0.856 0.218 -3.540
H22 0.883 -1.299 -1.133
H23 -2.699 -1.375 -0.541
H24 -1.569 -2.015 -2.551
H25 -1.249 -3.284 -0.534
H26 2.324 -1.491 0.651
H27 2.799 -1.463 3.065
H28 1.037 -0.796 4.675
H29 -1.208 -0.172 3.834
H30 -1.683 -0.203 1.425

Bonds of each atom but hydrogen, with their lengths:
C1: Si2 1.867, H13 1.092, H14 1.091, H15 1.091
Si2: C1 1.867, C3 1.866, C4 1.869, C5 1.894
C3: Si2 1.866, H16 1.090, H17 1.091, H18 1.092
C4: Si2 1.869, H19 1.091, H20 1.091, H21 1.092
C5: Si2 1.894, Si6 1.873, C7 1.508, H22 1.097
Si6: C5 1.873, H23 1.479, H24 1.479, H25 1.477
C7: C5 1.508, C8 1.397, C12 1.399
C8: C7 1.397, C9 1.390, H26 1.083
C9: C8 1.390, C10 1.391, H27 1.081
C10: C9 1.391, C11 1.389, H28 1.080
C11: C10 1.389, C12 1.391, H29 1.082
C12: C7 1.399, C11 1.391, H30 1.082

Angles: C1–Si2–C3 110°, C1–Si2–C4 109°, C1–Si2–C5 111°, C3–Si2–C4 110°, C3–Si2–C5 108°, C4–Si2–C5 108°, Si2–C5–Si6 115°, Si2–C5–C7 112°, Si6–C5–C7 112°, C5–C7–C8 120°, C5–C7–C12 122°, C8–C7–C12 118°, C7–C8–C9 121°, C8–C9–C10 120°, C9–C10–C11 119°, C10–C11–C12 120°, C7–C12–C11 121°

C5 [C@H]: H22, Si6, C7 anticlockwise seen from Si2